**Geometry and vibrations (computed, gas phase, Å, at the energy minimum)**

CP(C)[C@H]1CC[C@H]([N+](=O)[O-])C[C@H](C(F)(F)F)C1, C10H17F3NO2P:

34
CP(C)[C@H]1CC[C@H]([N+](=O)[O-])C[C@H](C(F)(F)F)C1
H -1.1582 -0.8130 2.1369
H 0.8279 0.3611 1.9070
H 0.6131 -2.2748 0.7818
H -0.6414 0.5237 -1.4792
H -2.2763 1.2841 2.7408
N -0.5669 -3.6205 -1.3359
H -1.7003 -1.9089 -1.1782
H -1.7709 -0.3830 0.5654
C 1.0467 0.8192 -2.6550
C 0.3599 0.0863 -1.5246
C 0.2829 -1.4033 -1.8616
C -0.6676 -2.1676 -0.9517
C 0.1886 0.4241 1.0200
H 0.3365 4.1389 1.7715
H -1.0294 -2.8319 1.0301
H 1.3479 3.3371 0.5805
O -1.5479 -4.1412 -1.8439
C -0.4296 -2.0570 0.5500
O 0.4929 -4.1840 -1.1092
C -1.4237 1.9607 2.7429
H -0.0534 -1.5374 -2.8903
H 1.6786 1.2636 -0.2776
H 1.8362 -0.4562 -0.0667
C 0.7315 3.1715 1.4624
C 1.1033 0.3408 -0.2063
F 2.3110 0.4060 -2.8239
H 1.2786 -1.8392 -1.7756
H -1.7856 2.9485 3.0259
F 1.0907 2.1383 -2.4293
P -0.6802 2.0658 1.0657
C -0.8629 -0.6938 1.0950
H 1.3517 2.7724 2.2671
H -0.6995 1.6246 3.4879
F 0.4157 0.6453 -3.8221

Harmonic vibrations (cm^-1): 25, 37, 52, 54, 64, 102, 123, 164, 182, 199, 204, 235, 237, 246, 264, 275, 280, 301, 338, 383, 409, 429, 485, 530, 547, 570, 583, 666, 697, 706, 729, 740, 755, 826, 830, 859, 872, 878, 887, 922, 927, 966, 970, 1000, 1024, 1046, 1077, 1119, 1126, 1143, 1169, 1175, 1210, 1239, 1247, 1267, 1298, 1304, 1317, 1321, 1331, 1337, 1348, 1356, 1385, 1390, 1397, 1404, 1413, 1442, 1466, 1471, 1476, 1485, 1496, 1502, 1503, 1521, 1611, 3002, 3010, 3022, 3025, 3046, 3051, 3054, 3060, 3088, 3094, 3098, 3106, 3111, 3113, 3119, 3130, 3131
Zero-point energy: 719 kJ/mol
Entropy at 298.15 K (vibrations below 60 cm^-1 counted as 60): 572.1 J/(mol K)
Rotational constants (GHz): 0.481, 0.308, 0.209

C=C(C)BCCF, C5H10BF:

17
C=C(C)BCCF
C 0.3074 0.8458 1.0328
H 0.9602 -1.7290 -2.3923
H -0.7814 0.8708 2.8988
H 1.0559 2.3003 2.4010
H -0.1476 -0.5193 -3.0598
B 0.5138 0.2587 -0.3830
C -0.3997 -0.8814 -0.9486
H -1.7611 0.4644 1.4866
H 1.9168 2.1902 0.7694
H 1.4052 0.7080 -1.0441
H -0.3617 -1.7347 -0.2614
C -0.0539 -1.3334 -2.3416
C -0.7790 0.3437 1.9456
H -0.6573 -0.7217 2.1457
H -1.4424 -0.5446 -0.9156
C 1.1357 1.8312 1.4261
F -0.9107 -2.3490 -2.7598

Harmonic vibrations (cm^-1): 24, 63, 105, 133, 167, 250, 324, 396, 457, 487, 522, 699, 810, 832, 972, 989, 1007, 1014, 1015, 1044, 1065, 1092, 1142, 1230, 1275, 1320, 1359, 1407, 1416, 1443, 1453, 1491, 1502, 1524, 1647, 2581, 3008, 3030, 3042, 3057, 3094, 3110, 3114, 3121, 3216
Zero-point energy: 371 kJ/mol
Entropy at 298.15 K (vibrations below 60 cm^-1 counted as 60): 390.7 J/(mol K)
Rotational constants (GHz): 6.980, 0.984, 0.877

O=C(Nc1ncncn1)c1cnccn1, C8H6N6O:

21
O=C(Nc1ncncn1)c1cnccn1
N -1.7812 -0.5744 -2.1303
C 2.1589 0.6955 2.6069
H 0.0412 1.0835 -0.0500
O -0.3029 -2.0492 -0.1916
C 2.6471 -0.3980 3.3144
H -2.3159 2.9811 -3.1741
N -0.3556 0.2474 -0.4571
C 0.0360 -0.9369 0.1296
C 1.4723 -1.8012 1.9851
H 3.3252 -0.2586 4.1451
H 2.4448 1.7046 2.8691
N -2.8084 1.0157 -3.5714
C 0.9815 -0.7066 1.2773
N 2.3097 -1.6522 3.0110
C -1.1997 0.4547 -1.5227
H 1.1742 -2.8016 1.7078
C -2.5693 -0.2213 -3.1423
C -2.1636 1.9528 -2.8745
N 1.3217 0.5459 1.5828
N -1.3517 1.7465 -1.8480
H -3.0642 -1.0275 -3.6673

Harmonic vibrations (cm^-1): 34, 41, 75, 87, 154, 204, 215, 290, 360, 363, 392, 447, 490, 564, 623, 636, 701, 722, 753, 759, 789, 838, 880, 901, 921, 980, 987, 1001, 1004, 1039, 1047, 1069, 1126, 1173, 1183, 1193, 1201, 1272, 1308, 1317, 1375, 1424, 1434, 1468, 1504, 1544, 1581, 1607, 1624, 1630, 1792, 3186, 3193, 3195, 3202, 3217, 3559
Zero-point energy: 393 kJ/mol
Entropy at 298.15 K (vibrations below 60 cm^-1 counted as 60): 450.3 J/(mol K)
Rotational constants (GHz): 2.158, 0.290, 0.256

C#Cc1cccc(C(=O)CC(F)(F)F)c1, C11H7F3O:

22
C#Cc1cccc(C(=O)CC(F)(F)F)c1
O 2.2905 -0.2347 1.5340
C -1.0652 -0.3674 -1.8678
C 0.6578 -0.3190 -0.1682
H -0.1020 1.7237 1.6433
H -0.6824 0.1909 2.2770
H 2.5181 -1.2328 -0.6822
F 1.8622 1.9195 3.3651
F 1.1475 0.0366 4.1413
C -3.5096 0.2279 -2.6584
C 0.7986 1.1238 3.4562
H -4.4929 0.4666 -2.9800
C -0.6317 -0.0052 -0.5890
C 1.1663 0.0477 1.1874
C -2.3910 -0.0436 -2.2962
H -1.3213 0.5195 0.0561
C 1.5223 -0.9990 -1.0293
H 1.7641 -1.8862 -2.9638
C 0.2126 0.7897 2.1086
H -0.5296 -1.3261 -3.7075
C -0.1914 -1.0471 -2.7200
C 1.0958 -1.3599 -2.2981
F -0.1188 1.7751 4.1916

Harmonic vibrations (cm^-1): 29, 39, 77, 111, 128, 139, 164, 195, 292, 339, 355, 358, 418, 422, 478, 513, 537, 538, 548, 626, 636, 638, 668, 688, 699, 787, 820, 873, 898, 905, 946, 966, 1013, 1015, 1020, 1109, 1143, 1158, 1185, 1203, 1273, 1300, 1320, 1322, 1345, 1413, 1449, 1465, 1519, 1623, 1648, 1760, 2169, 3072, 3125, 3195, 3206, 3209, 3217, 3461
Zero-point energy: 399 kJ/mol
Entropy at 298.15 K (vibrations below 60 cm^-1 counted as 60): 480.8 J/(mol K)
Rotational constants (GHz): 1.164, 0.293, 0.245

FC(F)(F)c1ccc(Cl)nn1, C5H2ClF3N2:

13
FC(F)(F)c1ccc(Cl)nn1
H 0.8187 0.8960 -1.5157
F 0.9106 2.6060 0.1584
C 0.0200 -1.0947 -1.3293
C 0.3312 1.8008 1.0579
C -0.5928 -1.9419 -0.4060
C 0.3439 0.1641 -0.8818
N -0.5571 -0.3983 1.2734
Cl -1.0344 -3.5312 -0.8851
F 1.1618 1.6866 2.0897
H 0.2199 -1.4281 -2.3355
C 0.0255 0.4543 0.4432
F -0.7739 2.4035 1.4849
N -0.8734 -1.6171 0.8460

Harmonic vibrations (cm^-1): 24, 74, 162, 209, 285, 312, 363, 419, 421, 509, 516, 586, 612, 643, 740, 789, 813, 864, 1003, 1051, 1073, 1141, 1161, 1176, 1215, 1223, 1326, 1379, 1455, 1595, 1618, 3223, 3236
Zero-point energy: 187 kJ/mol
Entropy at 298.15 K (vibrations below 60 cm^-1 counted as 60): 397.1 J/(mol K)
Rotational constants (GHz): 2.920, 0.472, 0.437

CS[C@H]1CC[C@H](Cl)C[C@@H]1S, C7H13ClS2:

23
CS[C@H]1CC[C@H](Cl)C[C@@H]1S
H -0.0949 -4.0181 0.0878
H -1.9416 1.9167 0.4752
H 2.2693 -0.3768 -0.7309
C -0.3194 1.8780 -0.9376
C 0.6416 -0.3843 0.6714
H 1.5259 1.6414 -2.0130
H -1.0685 -1.3492 2.6126
C 1.1263 1.4341 -1.0210
C 1.2291 -0.0556 -0.7015
H -1.2786 -2.7077 0.1273
Cl -0.4468 3.6328 -1.2833
H -0.9102 1.3891 -1.7120
H 1.7113 2.0145 -0.3038
H 0.6978 -0.6252 -1.4685
S -1.5436 -0.1121 2.4099
C -0.8074 0.0988 0.7629
H 0.0169 -2.7180 -1.1009
H 1.2200 0.1303 1.4447
C -0.2368 -2.9516 -0.0698
C -0.9020 1.5913 0.4330
S 0.8689 -2.1352 1.0960
H -0.3477 2.1626 1.1814
H -1.4098 -0.4558 0.0399

Harmonic vibrations (cm^-1): 47, 64, 127, 176, 183, 193, 218, 249, 269, 290, 326, 358, 401, 443, 468, 483, 717, 756, 763, 802, 866, 876, 891, 943, 973, 980, 1001, 1003, 1064, 1106, 1114, 1135, 1171, 1199, 1232, 1262, 1276, 1308, 1311, 1332, 1357, 1369, 1376, 1382, 1391, 1481, 1488, 1490, 1495, 1505, 2675, 3032, 3037, 3042, 3044, 3046, 3053, 3073, 3100, 3102, 3108, 3134, 3146
Zero-point energy: 498 kJ/mol
Entropy at 298.15 K (vibrations below 60 cm^-1 counted as 60): 447.3 J/(mol K)
Rotational constants (GHz): 1.356, 0.487, 0.391